Distorted molecules: computed positions (Å), relaxed positions (Å), forces (eV/Å, ±0.009) and work on the way back, half of force times distance (eV); atoms in the order of the SMILES, hydrogens last

## FC[C@H](Cl)c1ccccc1

F1: at (0.983, 0.486, 2.632); relaxed (0.970, 0.492, 2.602); force (-0.341, 0.575, -0.641); work (0.014)
C2: at (0.282, 1.531, 1.983); relaxed (0.268, 1.526, 2.012); force (-0.500, -0.507, 1.933); work (0.033)
C3: at (0.571, 1.520, 0.527); relaxed (0.579, 1.537, 0.527); force (1.864, 1.096, -0.253); work (0.017)
Cl4: at (-0.235, 2.956, -0.141); relaxed (-0.251, 2.985, -0.140); force (-0.298, 0.478, -0.142); work (0.009)
C5: at (0.171, 0.314, -0.202); relaxed (0.158, 0.283, -0.181); force (-1.329, -1.338, 0.423); work (0.034)
C6: at (-1.184, -0.095, -0.254); relaxed (-1.186, -0.081, -0.261); force (-0.305, 0.331, -0.316); work (0.004)
C7: at (-1.599, -1.271, -0.873); relaxed (-1.552, -1.266, -0.886); force (4.934, -0.382, -0.577); work (0.119)
C8: at (-0.549, -2.123, -1.446); relaxed (-0.579, -2.096, -1.436); force (-0.893, 2.028, 1.308); work (0.047)
C9: at (0.799, -1.709, -1.341); relaxed (0.760, -1.736, -1.360); force (-2.517, -1.211, -0.191); work (0.067)
C10: at (1.121, -0.549, -0.677); relaxed (1.126, -0.549, -0.733); force (0.458, 0.166, -0.793); work (0.023)
H11: at (0.594, 2.461, 2.484); relaxed (0.581, 2.460, 2.474); force (-0.104, -0.290, -0.441); work (0.003)
H12: at (-0.790, 1.358, 2.178); relaxed (-0.795, 1.364, 2.182); force (0.398, 0.092, -0.096); work (-0.001)
H13: at (1.666, 1.736, 0.417); relaxed (1.643, 1.707, 0.384); force (-0.924, -0.439, -0.124); work (0.019)
H14: at (-1.945, 0.575, 0.133); relaxed (-1.946, 0.571, 0.148); force (0.082, -0.021, 0.062); work (0.000)
H15: at (-2.578, -1.558, -0.938); relaxed (-2.596, -1.538, -0.948); force (-2.300, -0.542, -0.063); work (0.016)
H16: at (-0.842, -3.050, -1.901); relaxed (-0.867, -3.016, -1.924); force (0.137, -0.173, -0.236); work (-0.002)
H17: at (1.516, -2.354, -1.781); relaxed (1.519, -2.375, -1.787); force (0.807, -0.239, -0.154); work (0.004)
H18: at (2.147, -0.283, -0.671); relaxed (2.169, -0.269, -0.672); force (0.830, 0.373, 0.302); work (0.012)

Sum of the work: 0.418 eV. Energy above the relaxed shape: 0.421 eV

## CN(C)[C@H]1C=CCC[C@@H]1C(F)(F)F

C1: at (1.321, 1.745, -0.884); relaxed (1.349, 1.704, -0.828); force (-0.519, -5.700, 2.421); work (0.177)
N2: at (1.786, 0.216, -0.628); relaxed (1.667, 0.298, -0.674); force (-1.097, 4.339, 0.230); work (0.238)
C3: at (1.963, -0.392, -1.891); relaxed (1.909, -0.320, -1.963); force (-2.572, 14.825, -4.587); work (0.768)
C4: at (0.785, -0.306, 0.258); relaxed (0.707, -0.449, 0.138); force (-1.498, -7.279, -7.540); work (1.031)
C5: at (0.796, 0.036, 1.572); relaxed (0.821, -0.033, 1.576); force (4.842, 0.662, 6.222); work (0.050)
C6: at (-0.170, 0.345, 2.418); relaxed (-0.201, 0.316, 2.359); force (-2.730, -0.453, -3.690); work (0.158)
C7: at (-1.609, 0.375, 1.830); relaxed (-1.613, 0.413, 1.868); force (2.358, 4.695, 0.605); work (0.096)
C8: at (-1.491, 0.592, 0.301); relaxed (-1.646, 0.583, 0.356); force (-5.599, -2.116, 0.426); work (0.455)
C9: at (-0.719, -0.533, -0.443); relaxed (-0.755, -0.417, -0.385); force (2.119, 7.921, -0.718); work (0.400)
C10: at (-1.303, -1.805, -0.504); relaxed (-1.340, -1.809, -0.381); force (-0.220, -2.678, 6.807); work (0.428)
F11: at (-1.389, -2.509, 0.758); relaxed (-1.298, -2.390, 0.826); force (1.495, 1.273, 1.843); work (0.206)
F12: at (-0.742, -2.705, -1.127); relaxed (-0.673, -2.618, -1.221); force (4.011, -3.076, -4.910); work (0.235)
F13: at (-2.512, -1.876, -0.725); relaxed (-2.622, -1.820, -0.775); force (-6.588, 1.696, -3.243); work (0.491)
H14: at (1.191, 2.026, 0.105); relaxed (1.175, 2.155, 0.147); force (-0.940, 1.160, 1.545); work (0.115)
H15: at (2.131, 2.168, -1.209); relaxed (2.194, 2.208, -1.295); force (4.226, 2.668, -2.382); work (0.289)
H16: at (0.496, 1.736, -1.516); relaxed (0.465, 1.882, -1.460); force (-1.437, 0.302, -1.010); work (0.016)
H17: at (2.801, 0.224, -2.519); relaxed (2.741, 0.187, -2.449); force (-1.575, -1.761, 1.767); work (0.142)
H18: at (1.038, -0.223, -2.667); relaxed (1.045, -0.271, -2.644); force (1.506, -0.474, 1.694); work (0.036)
H19: at (2.101, -1.254, -1.838); relaxed (2.174, -1.367, -1.824); force (2.604, -13.452, 0.726); work (0.860)
H20: at (0.937, -1.462, 0.118); relaxed (1.053, -1.484, 0.087); force (0.880, 1.437, 1.263); work (0.016)
H21: at (1.949, -0.125, 2.059); relaxed (1.827, -0.066, 1.977); force (-3.149, 0.679, -1.333); work (0.267)
H22: at (-0.076, 0.419, 3.421); relaxed (-0.012, 0.541, 3.401); force (0.696, 0.343, 2.930); work (0.014)
H23: at (-2.097, -0.433, 2.193); relaxed (-2.175, -0.472, 2.174); force (-1.544, -2.992, 0.282); work (0.116)
H24: at (-2.223, 1.235, 2.342); relaxed (-2.107, 1.266, 2.338); force (1.248, -1.088, -1.182); work (0.058)
H25: at (-1.299, 1.623, 0.072); relaxed (-1.278, 1.581, 0.115); force (1.114, 0.084, -0.220); work (0.005)
H26: at (-2.629, 0.538, -0.018); relaxed (-2.666, 0.520, -0.022); force (1.893, 0.018, 0.206); work (-0.036)
H27: at (-0.736, -0.132, -1.551); relaxed (-0.738, -0.143, -1.443); force (0.471, -1.035, 1.849); work (0.105)

Sum of the work: 6.737 eV. Energy above the relaxed shape: 6.629 eV